Proton affinities, computed (isolated molecules, 298.15 K, ±0.02 eV)

**C#Cc1ccc(N)o1**

{"ion_formed": "C#Cc1ccc([NH3+])o1", "atom": "N", "proton_affinity_ev": 8.705}

**C#Cc1ccc(S(C)(=O)=O)o1**

{"ion_formed": "C#Cc1ccc(S(C)(=O)=[OH+])o1", "atom": "O", "proton_affinity_ev": 8.433}

**C#Cc1ccc(SC)o1**

{"ion_formed": "C#Cc1ccc([SH+]C)o1", "atom": "S", "proton_affinity_ev": 8.467}